Proton affinities (computed, isolated molecules, 298.15 K, ±2 kJ/mol):

NCC1CCN(CO)CC1

ion formed	atom	proton affinity (kJ/mol)
NCC1CC[NH+](CO)CC1	N	966

NCC1CCN(Cc2ccccc2)CC1

ion formed	atom	proton affinity (kJ/mol)
NCC1CC[NH+](Cc2ccccc2)CC1	N	1000

NCC1CCN(Cl)CC1

ion formed	atom	proton affinity (kJ/mol)
NCC1CC[NH+](Cl)CC1	N	937
[NH3+]CC1CCN(Cl)CC1	N	935

NCC1CCN(N)CC1

ion formed	atom	proton affinity (kJ/mol)
NCC1CCN([NH3+])CC1	N	917

NCC1CCN(O)CC1

ion formed	atom	proton affinity (kJ/mol)
[NH3+]CC1CCN(O)CC1	N	926

NCC1CCN(S)CC1

ion formed	atom	proton affinity (kJ/mol)
[NH3+]CC1CCN(S)CC1	N	941
NCC1CCN([SH2+])CC1	S	816

NCC1CCN([N+](=O)[O-])CC1

ion formed	atom	proton affinity (kJ/mol)
[NH3+]CC1CCN([N+](=O)[O-])CC1	N	891
NCC1CC[NH+]([N+](=O)[O-])CC1	N	849

NCC1CCNCC1

ion formed	atom	proton affinity (kJ/mol)
NCC1CC[NH2+]CC1	N	960
[NH3+]CC1CCNCC1	N	931